**Conformers, calculated (gas phase, atoms numbered as in the SMILES, hydrogens last, ±0.004 eV)**

CC#C[C@H](O)/C=C/c1ccncc1

conformer: shape, relative energy (eV)
- 1: C3-C4-O5-H18 -57°; C3-C4-C6-C7 0°; C6-C7-C8-C9 10°, 0.000
- 2: C3-C4-O5-H18 -43°; C3-C4-C6-C7 129°; C6-C7-C8-C9 12°, 0.017
- 3: C3-C4-O5-H18 50°; C3-C4-C6-C7 -9°; C6-C7-C8-C9 11°, 0.033
- 4: C3-C4-O5-H18 -36°; C3-C4-C6-C7 -121°; C6-C7-C8-C9 -10°, 0.043

CC#C[C@H](O)/C=C\c1ccncc1

- 1: C3-C4-O5-H18 45°; C3-C4-C6-C7 -99°; C6-C7-C8-C9 36°, 0.000
- 2: C3-C4-O5-H18 46°; C3-C4-C6-C7 -99°; C6-C7-C8-C9 37°, 0.001
- 3: C3-C4-O5-H18 -52°; C3-C4-C6-C7 -145°; C6-C7-C8-C9 143°, 0.008
- 4: C3-C4-O5-H18 37°; C3-C4-C6-C7 -141°; C6-C7-C8-C9 142°, 0.010
- 5: C3-C4-O5-H18 177°; C3-C4-C6-C7 -105°; C6-C7-C8-C9 -144°, 0.036